**Calculated tautomeric equilibria (gas phase, 298.15 K, ±0.014 to 0.04 eV)**

tautomer A	tautomer B	ΔH (A to B) (eV)	ΔG (A to B) (eV)
CN(c1ncccc1NC=C(O)O)C12NCSC1CCCS2	CN(c1ncccc1NCC(=O)O)C12NCSC1CCCS2	-0.913	-0.881
CN(c1ncccc1N=CC(O)O)C12NCSC1CCCS2	CN(c1ncccc1NCC(=O)O)C12NCSC1CCCS2	-1.021	-0.991
C=C(O)Oc1ccc(C(C)(C)C)cc1	CC(=O)Oc1ccc(C(C)(C)C)cc1	-1.050	-1.071
C=C(C)C(C)C=O	C=C(C)C(C)=CO	0.185	0.215
CC(C)NC(O)=NS	CC(C)NC(=O)NS	-0.575	-0.585
CC(C)N=C(O)NS	CC(C)NC(=O)NS	-0.811	-0.828
CC(O)=Nc1cncc(N)c1	CC(=O)Nc1cncc(N)c1	-0.481	-0.507
C=C(O)Nc1cncc(N)c1	CC(=O)Nc1cncc(N)c1	-1.071	-1.097
COC1COC(=O)C1=C(O)O	COC1COC(=O)C1C(=O)O	-0.358	-0.379
COC1COC(O)=C1C(=O)O	COC1COC(=O)C1C(=O)O	-0.342	-0.355
CCc1cccc(C(O)=CCO)c1	CCc1cccc(C(=O)CCO)c1	-0.523	-0.508
CS(=O)(=O)c1cc(F)[nH]c(=S)n1	CS(=O)(=O)c1cc(F)nc(S)n1	-0.507	-0.506
CS(=O)(=O)c1cc(F)nc(=S)[nH]1	CS(=O)(=O)c1cc(F)nc(S)n1	-0.357	-0.360
CC=C1C=C(OC)NC(Br)=N1	CCc1cc(OC)nc(Br)n1	-1.075	-1.041
CC(O)=NN1CCC(C(F)(F)F)CC1	CC(=O)NN1CCC(C(F)(F)F)CC1	-0.163	-0.196
C=C(O)NN1CCC(C(F)(F)F)CC1	CC(=O)NN1CCC(C(F)(F)F)CC1	-0.977	-1.007
S=c1ccc2ccc(Cc3ccccc3)[nH]c-2c1	Sc1ccc2ccc(Cc3ccccc3)nc2c1	-0.641	-0.660
S=C1C=CC2=CCC(=Cc3ccccc3)N=C2C1	Sc1ccc2ccc(Cc3ccccc3)nc2c1	-1.813	-1.818
S=C1C=c2nc(Cc3ccccc3)ccc2=CC1	Sc1ccc2ccc(Cc3ccccc3)nc2c1	-1.473	-1.466
SC1=Cc2nc(=Cc3ccccc3)ccc2=CC1	Sc1ccc2ccc(Cc3ccccc3)nc2c1	-1.340	-1.328
COc1ccc(CCN=O)cc1	COc1ccc(CC=NO)cc1	-0.664	-0.652